Bonds broken and formed, calculated (isolated molecules, 298.15 K, bond dissociation enthalpies in kcal/mol, ±0.5 kcal/mol)

CCc1ccncc1O + hydrogen peroxide (OO) → water (O) + CC(O)c1ccncc1O; broken H-C in CCc1ccncc1O 87.8, O-O in hydrogen peroxide (OO) 50.1; formed H-O in water (O) 118.6, C-O in CC(O)c1ccncc1O 85.9; ΔH 137.9 - 204.5 = -66.6 kcal/mol

CCc1ccncc1[N+](=O)[O-] + water (O) → CCc1ccnc(O)c1[N+](=O)[O-] + hydrogen ([H][H]); broken C-H in CCc1ccncc1[N+](=O)[O-] 109.0, O-H in water (O) 118.6; formed C-O in CCc1ccnc(O)c1[N+](=O)[O-] 114.2, H-H in hydrogen ([H][H]) 104.1; ΔH 227.6 - 218.3 = 9.3 kcal/mol